Electron affinities of radicals (calculated, isolated molecules, 298.15 K, from a machine-learned potential, ±1.9 kJ/mol)

radical: anion | electron affinity (kJ/mol)
- N#CC(O)C(=O)[CH]O: N#CC(O)C(=O)[CH-]O | 235.3
- N#C[C](O)C(=O)CO: N#C[C-](O)C(=O)CO | 268.5
- N#CC([O])C(=O)CO: N#CC([O-])C(=O)CO | 345.3